**Reaction enthalpies from bond strengths, calculated (isolated molecules, 298.15 K, bond dissociation enthalpies in kcal/mol, ±0.5 kcal/mol)**

OCC(Br)CO + F (hydrogen fluoride) -> OCC(F)CO + Br (hydrogen bromide): ΔH 6.8 kcal/mol
  broken: C-Br in OCC(Br)CO 73.1, F-H in F (hydrogen fluoride) 136.3
  formed: C-F in OCC(F)CO 115.4, Br-H in Br (hydrogen bromide) 87.2

Cc1cc(CO)n[nH]1 + F (hydrogen fluoride) -> Cc1cc(F)n[nH]1 + CO (methanol): ΔH 16.1 kcal/mol
  broken: C-C in Cc1cc(CO)n[nH]1 105.3, F-H in F (hydrogen fluoride) 136.3
  formed: C-F in Cc1cc(F)n[nH]1 129.5, C-H in CO (methanol) 96.0